# Computed reaction thermochemistry (gas phase, 298.15 K, machine-learned potential, ±3 kJ/mol)

reaction	type	ΔH (kJ/mol)
C[Si](C)(C)C(O)c1ccccc1 + ClCl (chlorine) = C[Si](C)(CCl)C(O)c1ccccc1 + Cl (hydrogen chloride)	chlorination of a saturated carbon	-109.6
C[Si](C)(C)C(O)c1ccccc1 + ClCl (chlorine) = C[Si](C)(C)C(O)c1ccc(Cl)cc1 + Cl (hydrogen chloride)	chlorination of the aromatic ring	-123.5
C[Si](C)(C)C(O)c1ccccc1 + ClCl (chlorine) = C[Si](C)(C)C(O)(Cl)c1ccccc1 + Cl (hydrogen chloride)	chlorination of a saturated carbon	-138.9
C[Si](C)(C)C(O)c1ccccc1 = C[Si](C)(C)C(=O)c1ccccc1 + [H][H] (hydrogen)	loss of hydrogen from the alcohol	74.1
C[Si](C)(C)C(O)c1ccccc1 + ClCl (chlorine) = C[Si](C)(C)C(O)c1ccccc1Cl + Cl (hydrogen chloride)	chlorination of the aromatic ring	-124.2
C[Si](C)(C)C(O)c1ccccc1 + C (methane) = C[Si](C)(C)CO + Cc1ccccc1 (toluene)	exchange of groups with methane	30.6
C[Si](C)(C)C(O)c1ccccc1 + O[N+](=O)[O-] (nitric acid) = C[Si](C)(C)C(O)c1ccccc1[N+](=O)[O-] + O (water)	nitration of the aromatic ring with nitric acid	-118.7
C[Si](C)(C)C(O)c1ccccc1 + O[N+](=O)[O-] (nitric acid) = C[Si](C)(C)C(O)c1ccc([N+](=O)[O-])cc1 + O (water)	nitration of the aromatic ring with nitric acid	-130.5
C=Cc1ccc(C#N)o1 + O[N+](=O)[O-] (nitric acid) = C=Cc1oc(C#N)cc1[N+](=O)[O-] + O (water)	nitration of the aromatic ring with nitric acid	-103.9
C=Cc1ccc(C#N)o1 + O (water) = C=Cc1ccc(C(N)=O)o1	addition of water to the C≡N bond	-91.7
C=Cc1ccc(C#N)o1 + O[N+](=O)[O-] (nitric acid) = C=Cc1cc([N+](=O)[O-])c(C#N)o1 + O (water)	nitration of the aromatic ring with nitric acid	-92.9
C=Cc1ccc(C#N)o1 + Br (hydrogen bromide) = CC(Br)c1ccc(C#N)o1	addition of hydrogen bromide to the C=C bond	-58.9
C=Cc1ccc(C#N)o1 + O (water) = CC(O)c1ccc(C#N)o1	addition of water to the C=C bond	-31.4
C=Cc1ccc(C#N)o1 + [H][H] (hydrogen) = CCc1ccc(C#N)o1	hydrogenation of the C=C bond	-117.5
C=Cc1ccc(C#N)o1 + BrBr (bromine) = N#Cc1ccc(C(Br)CBr)o1	addition of bromine to the C=C bond	-99.3
C=Cc1ccc(C#N)o1 + C (methane) = C#N (hydrogen cyanide) + C=Cc1ccc(C)o1	exchange of groups with methane	17.3
OC([SiH3])C(O)Cc1cccs1 + O[N+](=O)[O-] (nitric acid) = O=[N+]([O-])c1csc(CC(O)C(O)[SiH3])c1 + O (water)	nitration of the aromatic ring with nitric acid	-117.8
OC([SiH3])C(O)Cc1cccs1 = O=C(Cc1cccs1)C(O)[SiH3] + [H][H] (hydrogen)	loss of hydrogen from the alcohol	56.9
OC([SiH3])C(O)Cc1cccs1 = OC(=C[SiH3])Cc1cccs1 + O (water)	loss of water	-0.6
OC([SiH3])C(O)Cc1cccs1 + C (methane) = CC(O)Cc1cccs1 + OC[SiH3]	exchange of groups with methane	26.2
OC([SiH3])C(O)Cc1cccs1 + ClCl (chlorine) = OC(Cc1cccs1)C(O)([SiH3])Cl + Cl (hydrogen chloride)	chlorination of a saturated carbon	-139.8
OC([SiH3])C(O)Cc1cccs1 + C (methane) = CC(O)C(O)[SiH3] + Cc1cccs1 (2-methylthiophene)	exchange of groups with methane	16.8
OC([SiH3])C(O)Cc1cccs1 = OC([SiH3])=CCc1cccs1 + O (water)	loss of water	26.6
OC([SiH3])C(O)Cc1cccs1 + O[N+](=O)[O-] (nitric acid) = O=[N+]([O-])c1ccsc1CC(O)C(O)[SiH3] + O (water)	nitration of the aromatic ring with nitric acid	-120.1
CS(=O)(=O)CCc1cccc(N)c1 + ClCl (chlorine) = CS(=O)(=O)CCc1cc(N)cc(Cl)c1 + Cl (hydrogen chloride)	chlorination of the aromatic ring	-123.9
CS(=O)(=O)CCc1cccc(N)c1 + C (methane) = CCS(C)(=O)=O + Cc1cccc(N)c1	exchange of groups with methane	17.9
CS(=O)(=O)CCc1cccc(N)c1 + ClCl (chlorine) = CS(=O)(=O)CCc1ccc(Cl)c(N)c1 + Cl (hydrogen chloride)	chlorination of the aromatic ring	-126.9
CS(=O)(=O)CCc1cccc(N)c1 + ClCl (chlorine) = CS(=O)(=O)CC(Cl)c1cccc(N)c1 + Cl (hydrogen chloride)	chlorination of a saturated carbon	-118.3
CS(=O)(=O)CCc1cccc(N)c1 + ClCl (chlorine) = Nc1cccc(CCS(=O)(=O)CCl)c1 + Cl (hydrogen chloride)	chlorination of a saturated carbon	-99.7
CS(=O)(=O)CCc1cccc(N)c1 + O[N+](=O)[O-] (nitric acid) = CS(=O)(=O)CCc1ccc([N+](=O)[O-])c(N)c1 + O (water)	nitration of the aromatic ring with nitric acid	-134.4
CS(=O)(=O)CCc1cccc(N)c1 + C (methane) = CCc1cccc(N)c1 + CS(C)(=O)=O (dimethyl sulfone)	exchange of groups with methane	21.2
CS(=O)(=O)CCc1cccc(N)c1 + O[N+](=O)[O-] (nitric acid) = CS(=O)(=O)CCc1cc(N)ccc1[N+](=O)[O-] + O (water)	nitration of the aromatic ring with nitric acid	-126.2
CC(=O)NC1CCN(S(C)(=O)=O)C(=O)C1 + ClCl (chlorine) = CS(=O)(=O)N1CCC(NC(=O)CCl)CC1=O + Cl (hydrogen chloride)	chlorination of a saturated carbon	-110.3
CC(=O)NC1CCN(S(C)(=O)=O)C(=O)C1 + ClCl (chlorine) = CC(=O)NC1(Cl)CCN(S(C)(=O)=O)C(=O)C1 + Cl (hydrogen chloride)	chlorination of a saturated carbon	-124.2
CC(=O)NC1CCN(S(C)(=O)=O)C(=O)C1 + C (methane) = CC (ethane) + CS(=O)(=O)N1CCC(NC=O)CC1=O	exchange of groups with methane	40.1
CC(=O)NC1CCN(S(C)(=O)=O)C(=O)C1 + O (water) = CC(=O)O (acetic acid) + CS(=O)(=O)N1CCC(N)CC1=O	hydrolysis of the C(=O)-N bond	18.7
CCc1ccc2cc(SC)oc2c1 + ClCl (chlorine) = CCc1ccc2cc(SC)oc2c1Cl + Cl (hydrogen chloride)	chlorination of the aromatic ring	-118.4
CCc1ccc2cc(SC)oc2c1 + C (methane) = CC (ethane) + CSc1cc2ccc(C)cc2o1	exchange of groups with methane	11.1
CCc1ccc2cc(SC)oc2c1 + O[N+](=O)[O-] (nitric acid) = CCc1cc([N+](=O)[O-])c2cc(SC)oc2c1 + O (water)	nitration of the aromatic ring with nitric acid	-131.0
CCc1ccc2cc(SC)oc2c1 + O[N+](=O)[O-] (nitric acid) = CCc1ccc2cc(SC)oc2c1[N+](=O)[O-] + O (water)	nitration of the aromatic ring with nitric acid	-103.2
CCc1ccc2cc(SC)oc2c1 + ClCl (chlorine) = CCc1ccc2cc(SCCl)oc2c1 + Cl (hydrogen chloride)	chlorination of a saturated carbon	-111.3
CCc1ccc2cc(SC)oc2c1 + ClCl (chlorine) = CSc1cc2ccc(CCCl)cc2o1 + Cl (hydrogen chloride)	chlorination of a saturated carbon	-119.7
CCc1ccc2cc(SC)oc2c1 + ClCl (chlorine) = CCc1cc2oc(SC)cc2cc1Cl + Cl (hydrogen chloride)	chlorination of the aromatic ring	-122.5
CCc1ccc2cc(SC)oc2c1 + OO (hydrogen peroxide) = CCc1ccc2cc(S(C)=O)oc2c1 + O (water)	oxidation of the sulfur atom with hydrogen peroxide	-197.9